Isomers of C6H11BO2, calculated (isolated molecules, 298.15 K, ±0.018 eV):

| isomer | relative enthalpy (eV) |
| --- | --- |
| CC(C)[C@@H]1C=C1B(O)O | 0.473 |
| C=C(C)BCCC(=O)O | 1.721 |
| C=C(C)BCC(=O)OC | 2.090 |
| OB(O)[C@@H]1C[C@H]2CC[C@H]21 | 0.000 |